**Computed geometry (isolated molecules, Å, at the energy minimum)**

CP(C)/C=C/C=C\C=C/c1cccs1, C12H15PS

29
CP(C)/C=C/C=C\C=C/c1cccs1
P -1.789 0.560 -3.636
H -3.039 -0.566 -5.385
H 1.068 -1.064 1.625
H 0.054 -1.017 -2.931
C 2.108 -0.139 5.986
C 0.276 -0.705 -0.275
C -2.442 -0.904 -4.538
H -1.144 1.527 -5.765
H 3.914 -0.286 4.814
H -1.640 -1.547 -4.905
H -1.417 0.754 1.317
S 0.462 0.197 5.677
C -0.384 0.710 3.115
C -0.593 1.145 -4.906
C 0.334 -0.503 1.061
H 0.959 -1.425 -0.712
C -0.640 -0.284 -2.520
H 2.472 0.296 2.699
H -1.170 1.298 3.574
H 2.444 -0.335 6.990
C -0.621 -0.039 -1.197
C 2.066 0.181 3.692
C 0.734 0.368 3.981
C 2.849 -0.113 4.838
H 0.071 0.346 -5.239
H -1.311 0.698 -0.804
H 0.004 1.958 -4.496
H -3.087 -1.481 -3.877
C -0.538 0.370 1.817

Rotational constants (GHz): 2.141, 0.134, 0.131

CP(C)/C=C/C=C\C=C\c1cccs1, C12H15PS

29
CP(C)/C=C/C=C\C=C\c1cccs1
C 1.998 3.614 -2.968
C 0.229 1.471 -0.225
C -0.531 -3.451 1.917
C -0.890 -5.752 2.056
C 0.151 1.434 1.220
S -0.388 -3.981 0.280
C 0.400 2.605 -0.929
C -0.171 -1.025 1.490
H -0.922 -4.403 3.812
H -0.106 -1.201 0.423
C -0.381 -2.070 2.316
C -0.764 3.941 -3.064
C -0.797 -4.516 2.745
H 0.139 0.539 -0.772
H -1.094 -6.699 2.531
H 0.242 2.387 1.727
H 2.868 3.018 -2.698
H 2.088 3.890 -4.019
C -0.689 -5.611 0.712
H -1.762 3.575 -2.828
H 0.491 3.549 -0.392
H 1.985 4.522 -2.364
H -0.563 4.837 -2.474
H -0.701 -6.375 -0.046
H -0.738 4.202 -4.122
H -0.454 -1.889 3.383
P 0.470 2.615 -2.738
C -0.031 0.326 1.976
H -0.080 0.449 3.052

Rotational constants (GHz): 1.259, 0.155, 0.143